Calculated positions (Å), relaxed molecules. Atoms in no particular order

Positions:
H1 2.074 -0.029 0.517
H2 -1.616 0.546 1.284
O3 -1.730 -1.999 -1.033
H4 -1.782 -2.753 -1.625
N5 0.514 2.139 -0.395
H6 1.945 -1.839 0.632
B7 -1.094 -0.950 -1.623
H8 1.162 0.218 2.821
O9 0.275 1.532 -2.594
H10 1.020 -1.595 2.971
H11 -0.227 -0.236 -3.185
O12 0.409 2.282 1.892
C13 -0.709 0.451 0.689
O14 -0.628 -1.066 -2.887
H15 1.148 2.908 -0.541
C16 -0.014 1.395 -1.423
H17 -1.981 0.902 -0.998
C18 1.552 -0.880 0.932
C19 -1.007 0.424 -0.827
C20 0.109 1.724 0.868
H21 -0.493 -1.679 1.036
C22 0.068 -0.766 1.160
C23 1.005 -0.728 2.329

Bonds of each atom but hydrogen, with their lengths:
O3: H4 0.960, B7 1.361
N5: H15 1.007, C16 1.374, C20 1.390
B7: O3 1.361, O14 1.352, C19 1.590
O9: C16 1.214
O12: C20 1.204
C13: H2 1.089, C19 1.545, C20 1.524, C22 1.519
O14: B7 1.352, H11 0.969
C16: N5 1.374, O9 1.214, C19 1.511
C18: H1 1.081, H6 1.079, C22 1.506, C23 1.508
C19: B7 1.590, C13 1.545, C16 1.511, H17 1.098
C20: N5 1.390, O12 1.204, C13 1.524
C22: C13 1.519, C18 1.506, H21 1.079, C23 1.499
C23: H8 1.078, H10 1.079, C18 1.508, C22 1.499

Double bonds: O9=C16, O12=C20

SMILES: O=C1NC(=O)[C@H](C2CC2)[C@@H]1B(O)O

Atoms in the order of the SMILES: O9, C16, N5, C20, O12, C13, C22, C18, C23, C19, B7, O14, O3

Positions:
H1 -1.421 3.163 1.780
C2 -1.109 -2.132 1.388
H3 1.233 2.796 -1.793
H4 1.181 -2.294 -2.010
N5 -0.461 1.313 -0.805
C6 -0.521 2.423 0.006
H7 2.244 -0.995 -1.483
C8 0.466 1.078 -1.838
H9 -1.267 1.389 1.732
C10 0.663 -1.445 -0.119
C11 1.204 -1.320 -1.517
O12 0.139 3.425 -0.185
C13 -0.558 -2.082 0.111
C14 0.784 -0.922 2.244
C15 -1.493 2.283 1.151
C16 0.410 -0.325 -2.380
C17 -0.439 -1.549 2.459
H18 -2.509 2.192 0.769
H19 1.314 -0.472 3.071
N20 1.311 1.912 -2.291
H21 2.271 -0.367 0.798
H22 -2.054 -2.632 1.545
H23 -0.863 -1.590 3.452
H24 -0.629 -0.654 -2.458
H25 0.835 -0.297 -3.381
H26 -0.982 0.511 -0.490
C27 1.327 -0.869 0.963
H28 -1.081 -2.545 -0.718

Bonds of each atom but hydrogen, with their lengths:
C2: C13 1.392, C17 1.391, H22 1.081
N5: C6 1.376, C8 1.408, H26 1.007
C6: N5 1.376, O12 1.215, C15 1.508
C8: N5 1.408, C16 1.505, N20 1.271
C10: C11 1.504, C13 1.396, C27 1.394
C11: H4 1.092, H7 1.090, C10 1.504, C16 1.538
O12: C6 1.215
C13: C2 1.392, C10 1.396, H28 1.084
C14: C17 1.391, H19 1.080, C27 1.392
C15: H1 1.084, C6 1.508, H9 1.090, H18 1.089
C16: C8 1.505, C11 1.538, H24 1.093, H25 1.088
C17: C2 1.391, C14 1.391, H23 1.081
N20: H3 1.018, C8 1.271
C27: C10 1.394, C14 1.392, H21 1.082

Double bonds: C6=O12, C8=N20
Aromatic bonds: C2:C13, C2:C17, C10:C13, C10:C27, C14:C17, C14:C27

SMILES: CC(=O)NC(=N)CCc1ccccc1

Atoms in the order of the SMILES: C15, C6, O12, N5, C8, N20, C16, C11, C10, C27, C14, C17, C2, C13

Positions:
C1 0.644 -2.084 -0.542
C2 -1.791 0.482 0.501
C3 -0.560 -0.209 0.230
H4 1.083 -2.486 0.374
N5 -0.598 -1.396 -0.230
H6 0.565 1.155 1.470
N7 0.946 1.594 -0.531
O8 0.991 2.771 -0.218
C9 0.688 0.592 0.552
C10 -2.771 1.141 0.746
O11 1.101 1.147 -1.657
H12 0.412 -2.922 -1.191
H13 1.571 -0.038 0.593
H14 1.370 -1.444 -1.043
H15 -3.651 1.699 0.948

Bonds of each atom but hydrogen, with their lengths:
C1: H4 1.092, N5 1.454, H12 1.085, H14 1.090
C2: C3 1.437, C10 1.206
C3: C2 1.437, N5 1.274, C9 1.517
N5: C1 1.454, C3 1.274
N7: O8 1.219, C9 1.498, O11 1.221
O8: N7 1.219
C9: C3 1.517, H6 1.084, N7 1.498, H13 1.085
C10: C2 1.206, H15 1.061
O11: N7 1.221

Double bonds: C3=N5, N7=O11
Triple bond: C2#C10

SMILES: C#C/C(C[N+](=O)[O-])=N/C

Atoms in the order of the SMILES: C10, C2, C3, C9, N7, O11, O8, N5, C1

Positions:
H1 0.513 -1.696 0.120
H2 3.144 0.329 0.759
H3 0.121 1.922 -0.113
O4 -0.339 -2.126 0.264
H5 -1.077 0.208 1.282
C6 2.227 0.830 0.473
H7 -2.281 -1.635 0.067
H8 2.147 1.904 0.661
H9 -0.012 0.833 -1.505
N10 1.295 0.159 -0.059
H11 -1.313 -1.286 -1.363
C12 -1.317 -1.254 -0.267
C13 0.073 0.869 -0.416
H14 -2.032 0.757 -0.094
C15 -1.146 0.186 0.193

Bonds of each atom but hydrogen, with their lengths:
O4: H1 0.965, C12 1.414
C6: H2 1.083, H8 1.093, N10 1.266
N10: C6 1.266, C13 1.458
C12: O4 1.414, H7 1.089, H11 1.096, C15 1.521
C13: H3 1.097, H9 1.093, N10 1.458, C15 1.524
C15: H5 1.091, C12 1.521, C13 1.524, H14 1.092

Double bond: C6=N10

SMILES: C=NCCCO

Atoms in the order of the SMILES: C6, N10, C13, C15, C12, O4